Enthalpies of isomers, computed (gas phase, 298.15 K, ±0.3 kcal/mol):

C14H12N2S

isomer: ΔH relative to the lowest isomer listed (kcal/mol)
C=C[C@H](S/C=C/CC#N)c1ccc(C#N)cc1: 0.0
C=C[C@H](S/C=C\CC#N)c1ccc(C#N)cc1: 0.6

C5H7BrO3

O=C[C@H](Br)CCC(=O)O: 0.0
O=C[C@H](CBr)CC(=O)O: 0.1
CC(=O)OC[C@H](Br)C=O: 10.2